Computed conformers (isolated molecules, atoms numbered as in the SMILES, hydrogens last, ±0.4 kJ/mol)

**CCN(C)/C=C\CC(=O)O**

conformer,shape,relative energy (kJ/mol)
1,C1-C2-N3-C4 172°; C2-N3-C5-C6 150°; C5-C6-C7-C8 -70°; C6-C7-C8-O9 -121°; C7-C8-O10-H23 -5°,0.0
2,C1-C2-N3-C4 -72°; C2-N3-C5-C6 -87°; C5-C6-C7-C8 -71°; C6-C7-C8-O9 -120°; C7-C8-O10-H23 -4°,2.3
3,C1-C2-N3-C4 -68°; C2-N3-C5-C6 -145°; C5-C6-C7-C8 71°; C6-C7-C8-O9 121°; C7-C8-O10-H23 4°,2.7
4,C1-C2-N3-C4 -71°; C2-N3-C5-C6 -158°; C5-C6-C7-C8 -89°; C6-C7-C8-O9 100°; C7-C8-O10-H23 176°,3.5
5,C1-C2-N3-C4 74°; C2-N3-C5-C6 -12°; C5-C6-C7-C8 -85°; C6-C7-C8-O9 103°; C7-C8-O10-H23 177°,4.8

**C[C@H](Cc1ccnc(CNB(O)O)n1)[C@H](N)[C@H]1C[C@H](F)OCCS1**

conformer,shape,relative energy (kJ/mol)
1,C1-C2-C3-C4 79°; C2-C3-C4-C5 -111°; N7-C8-C9-N10 -169°; C8-C9-N10-B11 156°; C9-N10-B11-O12 -177°,0.0
2,C1-C2-C3-C4 151°; C2-C3-C4-C5 -66°; N7-C8-C9-N10 -7°; C8-C9-N10-B11 -169°; C9-N10-B11-O12 0°,18.4
3,C1-C2-C3-C4 74°; C2-C3-C4-C5 -110°; N7-C8-C9-N10 -164°; C8-C9-N10-B11 74°; C9-N10-B11-O12 -170°,20.9
4,C1-C2-C3-C4 60°; C2-C3-C4-C5 -113°; N7-C8-C9-N10 -14°; C8-C9-N10-B11 -149°; C9-N10-B11-O12 178°,34.3
5,C1-C2-C3-C4 -81°; C2-C3-C4-C5 -127°; N7-C8-C9-N10 20°; C8-C9-N10-B11 145°; C9-N10-B11-O12 -178°,37.0

**C[C@H](Cc1ccnc(CNB(O)O)n1)[C@H](N)[C@@H]1C[C@@H](F)OCCS1**

conformer,shape,relative energy (kJ/mol)
1,C1-C2-C3-C4 61°; C2-C3-C4-C5 -113°; N7-C8-C9-N10 106°; C8-C9-N10-B11 77°; C9-N10-B11-O12 169°; hydrogen bond O13-H···N14 1.95 Å,0.0
2,C1-C2-C3-C4 -49°; C2-C3-C4-C5 141°; N7-C8-C9-N10 -159°; C8-C9-N10-B11 101°; C9-N10-B11-O12 -150°; hydrogen bond O12-H···N16 2.00 Å,12.5
3,C1-C2-C3-C4 57°; C2-C3-C4-C5 78°; N7-C8-C9-N10 -15°; C8-C9-N10-B11 -151°; C9-N10-B11-O12 178°,25.9
4,C1-C2-C3-C4 -64°; C2-C3-C4-C5 179°; N7-C8-C9-N10 -2°; C8-C9-N10-B11 -179°; C9-N10-B11-O12 0°,30.6
5,C1-C2-C3-C4 60°; C2-C3-C4-C5 73°; N7-C8-C9-N10 2°; C8-C9-N10-B11 179°; C9-N10-B11-O12 180°; hydrogen bond N10-H···N7 2.15 Å,33.8

**N#Cc1ccc(C=C=CC(N)=O)cc1**

conformer,shape,relative energy (kJ/mol)
1,C5-C6-C7-C8 -178°; C8-C9-C10-N11 2°; C9-C10-N11-H19 -6°,0.0
2,C5-C6-C7-C8 -9°; C8-C9-C10-N11 178°; C9-C10-N11-H19 -8°,7.8

**CP(C)C[C@H](Cl)C#N**

conformer,shape,relative energy (kJ/mol)
1,C1-P2-C4-C5 166°; P2-C4-C5-Cl6 -174°,0.0
2,C1-P2-C4-C5 97°; P2-C4-C5-Cl6 -66°,2.5
3,C1-P2-C4-C5 81°; P2-C4-C5-Cl6 -173°,4.7
4,C1-P2-C4-C5 -169°; P2-C4-C5-Cl6 -61°,5.9
5,C1-P2-C4-C5 -48°; P2-C4-C5-Cl6 -162°,6.6

**C=C[C@H](COC)S/C=C/P(C)C**

conformer,shape,relative energy (kJ/mol)
1,C1-C2-C3-C4 -124°; C2-C3-C4-O5 -61°; C3-C4-O5-C6 180°; C2-C3-S7-C8 -72°; C3-S7-C8-C9 164°,0.0
2,C1-C2-C3-C4 -121°; C2-C3-C4-O5 -171°; C3-C4-O5-C6 -64°; C2-C3-S7-C8 -60°; C3-S7-C8-C9 -170°,1.0
3,C1-C2-C3-C4 -125°; C2-C3-C4-O5 67°; C3-C4-O5-C6 -180°; C2-C3-S7-C8 -170°; C3-S7-C8-C9 -163°,2.0
4,C1-C2-C3-C4 5°; C2-C3-C4-O5 67°; C3-C4-O5-C6 178°; C2-C3-S7-C8 -161°; C3-S7-C8-C9 -159°,2.1
5,C1-C2-C3-C4 11°; C2-C3-C4-O5 172°; C3-C4-O5-C6 177°; C2-C3-S7-C8 -153°; C3-S7-C8-C9 168°,2.5